Bond strengths (computed, gas phase, 298.15 K, some bonds left out, from a machine-learned potential, ±0.6 kcal/mol)

CS(=O)(=O)CNC(=O)Cc1ccccc1:

bond: radicals formed; bond dissociation enthalpy (kcal/mol)
C-H: CS(=O)(=O)CNC(=O)Cc1cc[c]cc1 + [H] (hydrogen atom); 113.1
C-H: CS(=O)(=O)CNC(=O)Cc1c[c]ccc1 + [H] (hydrogen atom); 112.8
C-H: CS(=O)(=O)CNC(=O)Cc1[c]cccc1 + [H] (hydrogen atom); 112.6
N-H: CS(=O)(=O)C[N]C(=O)Cc1ccccc1 + [H] (hydrogen atom); 110.8
C-H: [CH2]S(=O)(=O)CNC(=O)Cc1ccccc1 + [H] (hydrogen atom); 104.2
C-N: [CH2]S(C)(=O)=O + [NH]C(=O)Cc1ccccc1; 101.0
C-C: [CH2]C(=O)NCS(C)(=O)=O + [c]1ccccc1 (phenyl radical); 100.4
C-N: CS(=O)(=O)C[NH] + O=[C]Cc1ccccc1; 100.0
C-H: CS(=O)(=O)[CH]NC(=O)Cc1ccccc1 + [H] (hydrogen atom); 93.6
C-H: CS(=O)(=O)CNC(=O)[CH]c1ccccc1 + [H] (hydrogen atom); 86.1
C-C: CS(=O)(=O)CN[C]=O + [CH2]c1ccccc1 (benzyl radical); 78.9
C-S: [CH3] (methyl radical) + O=C(Cc1ccccc1)NC[S](=O)=O; 72.0
C-S: C[S](=O)=O + [CH2]NC(=O)Cc1ccccc1; 66.4

C=CC(OC(C)=O)OC(C)=O:

C-H: [CH]=CC(OC(C)=O)OC(C)=O + [H] (hydrogen atom); 112.2
C-H: C=[C]C(OC(C)=O)OC(C)=O + [H] (hydrogen atom); 111.4
C-C: [CH]=C (vinyl radical) + CC(=O)O[CH]OC(C)=O; 102.4
C-H: [CH2]C(=O)OC(C=C)OC(C)=O + [H] (hydrogen atom); 98.6
C-O: C=CC([O])OC(C)=O + C[C]=O (acetyl radical); 97.8
C-C: C=CC(O[C]=O)OC(C)=O + [CH3] (methyl radical); 94.4
C-H: C=C[C](OC(C)=O)OC(C)=O + [H] (hydrogen atom); 89.7
C-O: C=C[CH]OC(C)=O + CC([O])=O; 75.2

CSc1cc(NC(=O)c2nnn[nH]2)ccc1OC(C)N:

C-N: CSc1c[c]ccc1OC(C)N + [NH]C(=O)c1nnn[nH]1; 116.7
C-H: CSc1cc(NC(=O)c2nnn[nH]2)[c]cc1OC(C)N + [H] (hydrogen atom); 114.3
C-C: CSc1cc(N[C]=O)ccc1OC(C)N + [c]1nnn[nH]1; 113.0
C-H: CSc1[c]c(NC(=O)c2nnn[nH]2)ccc1OC(C)N + [H] (hydrogen atom); 112.8
N-H: CSc1cc(NC(=O)C2=NN=N[N]2)ccc1OC(C)N + [H] (hydrogen atom); 111.6
C-H: CSc1cc(NC(=O)c2nnn[nH]2)c[c]c1OC(C)N + [H] (hydrogen atom); 111.1
N-H: CSc1cc(NC(=O)c2nnn[nH]2)ccc1OC(C)[NH] + [H] (hydrogen atom); 103.2
C-H: [CH2]C(N)Oc1ccc(NC(=O)c2nnn[nH]2)cc1SC + [H] (hydrogen atom); 103.1
C-O: CSc1[c]ccc(NC(=O)c2nnn[nH]2)c1 + CC(N)[O]; 101.5
N-H: CSc1cc([N]C(=O)c2nnn[nH]2)ccc1OC(C)N + [H] (hydrogen atom); 98.0
C-H: [CH2]Sc1cc(NC(=O)c2nnn[nH]2)ccc1OC(C)N + [H] (hydrogen atom); 95.3
C-H: CSc1cc(NC(=O)c2nnn[nH]2)ccc1O[C](C)N + [H] (hydrogen atom); 95.2
C-N: CSc1cc([NH])ccc1OC(C)N + O=[C]c1nnn[nH]1; 92.3
C-C: CSc1cc(NC(=O)c2nnn[nH]2)ccc1O[CH]N + [CH3] (methyl radical); 89.9
C-N: C[CH]Oc1ccc(NC(=O)c2nnn[nH]2)cc1SC + [NH2] (amino radical); 89.7
C-S: C[S] + CC(N)Oc1[c]cc(NC(=O)c2nnn[nH]2)cc1; 87.9
C-S: [CH3] (methyl radical) + CC(N)Oc1ccc(NC(=O)c2nnn[nH]2)cc1[S]; 67.7
C-O: CSc1cc(NC(=O)c2nnn[nH]2)ccc1[O] + C[CH]N; 59.5

CC(=O)Oc1nc(C2CC2)cs1:

C-H: CC(=O)Oc1nc(C2CC2)[c]s1 + [H] (hydrogen atom); 118.6
C-C: CC(=O)Oc1n[c]cs1 + [CH]1CC1; 117.5
C-H: CC(=O)Oc1nc(C2[CH]C2)cs1 + [H] (hydrogen atom); 110.4
C-H: CC(=O)Oc1nc([C]2CC2)cs1 + [H] (hydrogen atom); 100.3
C-H: [CH2]C(=O)Oc1nc(C2CC2)cs1 + [H] (hydrogen atom); 98.7
C-O: CC([O])=O + [c]1nc(C2CC2)cs1; 97.4
C-C: [CH3] (methyl radical) + O=[C]Oc1nc(C2CC2)cs1; 94.0
C-O: C[C]=O (acetyl radical) + [O]c1nc(C2CC2)cs1; 61.5

O=[N+]([O-])CC=Cc1cccc(C2CC2)c1:

C-C: [CH]=CC[N+](=O)[O-] + [c]1cccc(C2CC2)c1; 117.6
C-H: O=[N+]([O-])CC=Cc1[c]ccc(C2CC2)c1 + [H] (hydrogen atom); 113.5
C-C: O=[N+]([O-])CC=Cc1c[c]ccc1 + [CH]1CC1; 113.0
C-H: O=[N+]([O-])CC=Cc1c[c]cc(C2CC2)c1 + [H] (hydrogen atom); 112.8
C-H: O=[N+]([O-])CC=Cc1cc[c]c(C2CC2)c1 + [H] (hydrogen atom); 112.5
C-H: O=[N+]([O-])CC=Cc1[c]c(C2CC2)ccc1 + [H] (hydrogen atom); 112.0
C-H: O=[N+]([O-])C[C]=Cc1cccc(C2CC2)c1 + [H] (hydrogen atom); 111.2
C-H: O=[N+]([O-])CC=Cc1cccc(C2[CH]C2)c1 + [H] (hydrogen atom); 108.3
C-H: O=[N+]([O-])CC=[C]c1cccc(C2CC2)c1 + [H] (hydrogen atom); 104.4
C-C: [CH2][N+](=O)[O-] + [CH]=Cc1cccc(C2CC2)c1; 101.1
C-H: O=[N+]([O-])CC=Cc1cccc([C]2CC2)c1 + [H] (hydrogen atom); 97.7
C-H: O=[N+]([O-])[CH]C=Cc1cccc(C2CC2)c1 + [H] (hydrogen atom); 78.8
C-N: O=[N+][O-] + [CH2]C=Cc1cccc(C2CC2)c1; 42.8

CCCC1CC(C(C)=O)SCC1NOC(=O)c1ncns1:

C-H: CCCC1CC(C(C)=O)SCC1NOC(=O)c1n[c]ns1 + [H] (hydrogen atom); 114.4
C-C: CCCC1CC(C(C)=O)SCC1NO[C]=O + [c]1ncns1; 102.9
C-H: [CH2]CCC1CC(C(C)=O)SCC1NOC(=O)c1ncns1 + [H] (hydrogen atom); 102.0
C-H: CCCC1[CH]C(C(C)=O)SCC1NOC(=O)c1ncns1 + [H] (hydrogen atom); 97.9
C-H: C[CH]CC1CC(C(C)=O)SCC1NOC(=O)c1ncns1 + [H] (hydrogen atom); 97.8
C-H: CC[CH]C1CC(C(C)=O)SCC1NOC(=O)c1ncns1 + [H] (hydrogen atom); 96.8
C-H: [CH2]C(=O)C1CC(CCC)C(NOC(=O)c2ncns2)CS1 + [H] (hydrogen atom); 95.7
C-H: CCCC1CC(C(C)=O)S[CH]C1NOC(=O)c1ncns1 + [H] (hydrogen atom); 94.0
C-C: [CH3] (methyl radical) + [CH2]CC1CC(C(C)=O)SCC1NOC(=O)c1ncns1; 88.7
C-C: [CH2]C (ethyl radical) + [CH2]C1CC(C(C)=O)SCC1NOC(=O)c1ncns1; 88.0
N-H: CCCC1CC(C(C)=O)SCC1[N]OC(=O)c1ncns1 + [H] (hydrogen atom); 87.8
C-C: CCCC1CC([C]=O)SCC1NOC(=O)c1ncns1 + [CH3] (methyl radical); 85.3
C-C: CCCC1C[CH]SCC1NOC(=O)c1ncns1 + C[C]=O (acetyl radical); 76.6
C-N: CCCC1[CH]CSC(C(C)=O)C1 + [NH]OC(=O)c1ncns1; 76.2
C-O: CCCC1CC(C(C)=O)SCC1N[O] + O=[C]c1ncns1; 68.6
N-O: CCCC1CC(C(C)=O)SCC1[NH] + [O]C(=O)c1ncns1; 59.6

COC(=O)COc1cccc(-c2ccccc2)c1:

C-C: COC(=O)COc1c[c]ccc1 + [c]1ccccc1 (phenyl radical); 118.3
C-H: COC(=O)COc1cc[c]c(-c2ccccc2)c1 + [H] (hydrogen atom); 113.5
C-H: COC(=O)COc1[c]ccc(-c2ccccc2)c1 + [H] (hydrogen atom); 113.2
C-H: COC(=O)COc1cccc(-c2cc[c]cc2)c1 + [H] (hydrogen atom); 112.9
C-H: COC(=O)COc1cccc(-c2c[c]ccc2)c1 + [H] (hydrogen atom); 112.6
C-H: COC(=O)COc1c[c]cc(-c2ccccc2)c1 + [H] (hydrogen atom); 112.6
C-H: COC(=O)COc1cccc(-c2[c]cccc2)c1 + [H] (hydrogen atom); 112.5
C-H: COC(=O)COc1[c]c(-c2ccccc2)ccc1 + [H] (hydrogen atom); 112.0
C-O: COC(=O)C[O] + [c]1cccc(-c2ccccc2)c1; 102.8
C-O: C[O] (methoxy radical) + O=[C]COc1cccc(-c2ccccc2)c1; 99.8
C-H: [CH2]OC(=O)COc1cccc(-c2ccccc2)c1 + [H] (hydrogen atom); 99.8
C-H: COC(=O)[CH]Oc1cccc(-c2ccccc2)c1 + [H] (hydrogen atom); 89.8
C-O: [CH3] (methyl radical) + [O]C(=O)COc1cccc(-c2ccccc2)c1; 89.0
C-C: CO[C]=O + [CH2]Oc1cccc(-c2ccccc2)c1; 88.6
C-O: [CH2]C(=O)OC + [O]c1cccc(-c2ccccc2)c1; 60.3

CC(=O)NCC[N+](C)(C)[O-]:

N-H: CC(=O)[N]CC[N+](C)(C)[O-] + [H] (hydrogen atom); 108.4
C-H: [CH2][N+](C)([O-])CCNC(C)=O + [H] (hydrogen atom); 102.8
C-H: CC(=O)NC[CH][N+](C)(C)[O-] + [H] (hydrogen atom); 101.0
C-N: CC([NH])=O + [CH2]C[N+](C)(C)[O-]; 100.3
C-N: C[C]=O (acetyl radical) + C[N+](C)([O-])CC[NH]; 99.7
C-H: [CH2]C(=O)NCC[N+](C)(C)[O-] + [H] (hydrogen atom); 98.3
C-C: [CH3] (methyl radical) + C[N+](C)([O-])CCN[C]=O; 89.1
C-C: [CH2]NC(C)=O + [CH2][N+](C)(C)[O-]; 89.1
C-H: CC(=O)N[CH]C[N+](C)(C)[O-] + [H] (hydrogen atom); 89.1